**Geometry and vibrations, computed (gas phase, Å, at the energy minimum)**

CCO[C@]1(NCc2nnns2)SCCC[C@]1(S)CN, C10H19N5OS3

38
CCO[C@]1(NCc2nnns2)SCCC[C@]1(S)CN C10H19N5OS3
N 1.2277 3.4266 -0.8895
H -0.1085 -3.7377 -2.2723
H 1.5638 -0.7105 2.2135
H -0.7935 -1.8687 3.3660
H -2.2067 -2.4161 -2.6415
H 0.1495 -3.0103 1.5932
C -1.3118 -1.9739 -2.2046
C 0.4627 -1.3860 0.2598
H -1.0575 -3.5799 -0.8057
H -0.9449 -0.4717 2.5167
H -1.0699 2.3786 -0.4392
C 0.7721 -2.4231 -0.8345
C -0.3494 -2.0619 1.3866
H 1.3560 -3.2188 -0.3714
H -0.7558 -1.4665 -2.9910
H 1.4069 -1.9551 -1.5893
N -0.3854 -1.3047 2.6341
C -0.4527 -3.0223 -1.5219
H -1.3449 -2.2788 0.9982
H -0.3765 3.0842 1.8518
H -0.2796 0.9846 -2.0116
S 2.0856 -0.9311 0.9922
O -0.5458 0.7201 0.7025
N 2.0903 4.0222 1.0775
C 1.7484 2.2776 -0.5262
S 2.4984 2.4006 0.9890
H 2.4476 0.3645 -1.1622
C -0.2880 -0.1680 -0.3604
C -1.4112 1.8299 0.4398
N 1.4265 4.3880 0.0449
H -1.7234 2.1685 2.5394
S -1.9223 -0.7336 -1.0383
N 0.3785 0.4092 -1.5059
H -2.4234 1.4670 0.2494
C 1.6732 1.0736 -1.4282
H 1.8836 1.4366 -2.4336
C -1.3821 2.7151 1.6614
H -2.0374 3.5716 1.5117

Harmonic vibrations (cm^-1): 45, 50, 62, 88, 95, 121, 131, 138, 154, 173, 201, 207, 243, 248, 269, 279, 285, 298, 312, 333, 340, 362, 364, 388, 435, 444, 466, 477, 531, 547, 567, 619, 661, 666, 682, 705, 721, 742, 778, 829, 830, 844, 861, 880, 904, 925, 941, 943, 943, 984, 1043, 1049, 1058, 1062, 1083, 1089, 1108, 1109, 1141, 1147, 1177, 1187, 1206, 1219, 1232, 1258, 1268, 1318, 1320, 1325, 1334, 1348, 1379, 1389, 1396, 1407, 1424, 1433, 1456, 1464, 1481, 1485, 1492, 1493, 1503, 1504, 1514, 1530, 1635, 2609, 3034, 3036, 3040, 3047, 3049, 3061, 3079, 3080, 3084, 3089, 3098, 3119, 3127, 3142, 3161, 3518, 3555, 3612
Zero-point energy: 192.6 kcal/mol
Entropy at 298.15 K (vibrations below 60 cm^-1 counted as 60): 595.8 J/(mol K)
Rotational constants (GHz): 0.493, 0.237, 0.224

CCO[C@]1(NN)[C@](C=O)(C(=O)O)[C@]1(N(C)C(=O)OC)[N+](=O)[O-], C10H16N4O8

38
CCO[C@]1(NN)[C@](C=O)(C(=O)O)[C@]1(N(C)C(=O)OC)[N+](=O)[O-] C10H16N4O8
H -1.9215 -0.1908 -2.5661
N -0.5887 0.8221 -1.3481
C -1.3988 0.7612 -2.5630
N 0.8041 -1.1441 -1.4278
H 2.6365 -2.4092 2.7563
N -0.6958 0.6451 1.5329
N -1.3869 0.2565 2.7111
H -3.4098 -1.4012 0.6818
H -0.1409 -2.9203 1.2374
C -0.2805 -0.3677 -0.6953
H 0.0582 1.3071 1.6608
O 0.9625 -2.3201 -1.1536
O -0.7926 -3.4692 0.7679
H 3.9385 -1.5458 1.9324
H 1.8019 3.8274 -1.8086
O 1.0548 1.9446 -0.2133
H 0.5577 4.4813 -0.7268
C 2.9225 -1.9217 1.8260
C 0.2171 1.8980 -1.0910
H -2.0319 0.9969 2.9462
H -0.7522 0.1146 3.4881
O -0.0514 2.9022 -1.9284
O 0.6613 -1.3301 1.4099
O -3.1698 0.3633 -0.2492
C -0.2738 -0.4897 0.8203
C -1.3346 -1.2039 0.0204
O 1.4508 -0.5125 -2.2441
C -1.3983 -2.7159 -0.1411
O -2.1106 -3.1716 -0.9938
H -0.7692 0.8341 -3.4479
H 1.9990 -0.0258 2.2994
H 0.4433 4.7698 -2.4846
H 2.2470 -0.2898 0.5738
H -2.1312 1.5606 -2.5565
C 0.7476 4.0710 -1.7146
C -2.7579 -0.6888 0.1548
C 1.9889 -0.7822 1.5118
H 2.9044 -2.6554 1.0227

Harmonic vibrations (cm^-1): 41, 48, 55, 58, 72, 87, 94, 102, 114, 123, 127, 142, 149, 162, 172, 178, 186, 198, 230, 238, 254, 266, 278, 294, 316, 328, 350, 358, 379, 401, 418, 443, 475, 512, 572, 642, 668, 679, 696, 734, 749, 757, 790, 803, 815, 823, 865, 875, 906, 934, 947, 991, 1023, 1066, 1075, 1094, 1117, 1142, 1149, 1150, 1158, 1188, 1190, 1209, 1241, 1257, 1292, 1313, 1321, 1340, 1369, 1396, 1404, 1429, 1430, 1441, 1462, 1468, 1486, 1495, 1495, 1498, 1499, 1510, 1510, 1528, 1538, 1616, 1677, 1763, 1788, 1821, 2986, 3037, 3051, 3061, 3070, 3094, 3134, 3140, 3146, 3154, 3173, 3184, 3476, 3534, 3591, 3604
Zero-point energy: 183.4 kcal/mol
Entropy at 298.15 K (vibrations below 60 cm^-1 counted as 60): 675.1 J/(mol K)
Rotational constants (GHz): 0.391, 0.273, 0.245

CCO[C@]1(NN)[C@@](C=O)(C(=O)O)[C@]1(N(C)C(=O)OC)[N+](=O)[O-], C10H16N4O8

38
CCO[C@]1(NN)[C@@](C=O)(C(=O)O)[C@]1(N(C)C(=O)OC)[N+](=O)[O-] C10H16N4O8
H 0.9869 -1.5344 -0.9290
C -0.4903 -0.8518 0.2553
O 2.7723 1.8847 -0.8984
H -3.6584 -0.2017 -1.8182
O 0.2923 -1.9323 3.0499
H 0.9549 -2.0940 3.7345
H 4.3110 2.5193 -2.0274
C -1.7047 -1.0810 -1.7526
O 1.3797 0.0263 3.0248
N 0.6152 -1.7007 -0.0049
C 3.5093 1.7972 -2.1242
H -0.6450 -3.2623 -0.1267
H 2.8676 2.0413 -2.9655
C -0.5899 -0.2855 1.6496
H 2.4094 2.2980 1.5573
C -3.1412 -1.0768 -2.2063
O -2.0073 0.2082 3.4810
N 1.0776 1.1916 0.3717
C 0.4932 -0.6693 2.6228
O -0.9416 2.3418 -0.8766
H -2.7982 -0.5456 1.7794
O -2.3793 1.5076 0.5125
H -1.1619 -1.9417 -2.1507
H -3.6561 -1.9699 -1.8573
H 1.1811 3.2720 0.7142
C -1.9364 -0.1803 2.3432
O -1.7115 -1.1530 -0.3139
H 0.3695 -3.2824 1.1479
H 0.7428 2.2613 2.1166
O 1.3760 0.3341 -1.7407
H -3.1846 -1.0545 -3.2938
H -1.1755 -0.1798 -2.0667
N 0.3140 -3.0837 0.1577
C -0.1908 0.6198 0.4871
H 3.9069 0.7944 -2.2517
C 1.3744 2.3372 1.2383
C 1.7120 1.0767 -0.8445
N -1.2733 1.5693 0.0052

Harmonic vibrations (cm^-1): 32, 44, 50, 58, 74, 87, 98, 107, 124, 125, 144, 150, 152, 162, 168, 175, 191, 209, 227, 246, 257, 273, 303, 313, 321, 339, 346, 358, 374, 406, 409, 442, 472, 535, 558, 609, 640, 652, 679, 727, 758, 774, 786, 807, 822, 849, 867, 887, 903, 934, 982, 996, 1012, 1067, 1072, 1110, 1131, 1143, 1156, 1167, 1189, 1190, 1192, 1203, 1211, 1240, 1265, 1312, 1319, 1337, 1367, 1373, 1385, 1407, 1409, 1438, 1453, 1469, 1491, 1492, 1494, 1498, 1498, 1509, 1510, 1526, 1540, 1610, 1698, 1756, 1774, 1837, 3032, 3051, 3061, 3070, 3071, 3086, 3134, 3138, 3153, 3156, 3182, 3186, 3454, 3559, 3570, 3762
Zero-point energy: 183.7 kcal/mol
Entropy at 298.15 K (vibrations below 60 cm^-1 counted as 60): 670.6 J/(mol K)
Rotational constants (GHz): 0.354, 0.283, 0.244